**Tautomeric equilibria, computed (isolated molecules, 298.15 K, ±0.5 kcal/mol)**

tautomer A,tautomer B,ΔH (A to B) (kcal/mol),ΔG (A to B) (kcal/mol)
OC=C1CCCC(CO)N1,O=CC1CCCC(CO)N1,-4.8,-4.2